## Computed isomers (gas phase, 298.15 K)

### C8H13NO (±0.009 eV)

isomer: relative enthalpy (eV)
C=C/C=C\OCC(=C)CN: 0.024
C=C/C=C/OCC(=C)CN: 0.000

### C14H12N6O4 (±0.015 eV)

NC/C(=C/c1ccccc1O)c1c[nH]c(C(=O)Oc2nnno2)n1: 0.123
NC/C(=C\c1ccccc1O)c1c[nH]c(C(=O)Oc2nnno2)n1: 0.000

### C5H3BrN2O2 (±0.02 eV)

O=[N+]([O-])c1ccc(Br)nc1: 0.000
O=[N+]([O-])c1cccc(Br)n1: 0.006
O=[N+]([O-])c1ccc(Br)cn1: 0.055

### C15H29NO3S (±0.013 eV)

CC(C)(C)[C@@H]1CC[C@@H](S(=O)(=O)NC2CCCCC2)CO1: 0.000
CC(C)(C)[C@@H]1CC[C@H](S(=O)(=O)NC2CCCCC2)CO1: 0.174